**Heats of reaction (calculated, gas phase, 298.15 K, ±3 kJ/mol)**

| reaction | ΔH (kJ/mol) | ΔG (kJ/mol) |
| --- | --- | --- |
| C#CCNC(=O)OCF + [H][H] -> C=CCNC(=O)OCF | -179.0 | -140.9 |
| C#CCNC(=O)OCF + O -> C#CCN + O=C(O)OCF | 32.3 | 29.3 |
| C#CCNC(=O)OCF + C -> C#CC + CNC(=O)OCF | 1.4 | -5.3 |
| C#CCNC(=O)OCF + ClCl -> C#CC(Cl)NC(=O)OCF + Cl | -115.2 | -111.0 |